Calculated conformers of CP(C)COC(=N)CCC#N (gas phase, atoms numbered as in the SMILES, hydrogens last, from a machine-learned potential, ±0.1 kcal/mol)

conformer	shape	energy above the lowest (kcal/mol)
1	C1-P2-C4-O5 52°; P2-C4-O5-C6 -175°; C4-O5-C6-N7 -4°; O5-C6-C8-C9 -101°; C6-C8-C9-C10 61°	0.00
2	C1-P2-C4-O5 -53°; P2-C4-O5-C6 173°; C4-O5-C6-N7 4°; O5-C6-C8-C9 41°; C6-C8-C9-C10 53°	0.43
3	C1-P2-C4-O5 -48°; P2-C4-O5-C6 -97°; C4-O5-C6-N7 4°; O5-C6-C8-C9 -43°; C6-C8-C9-C10 -57°	0.89
4	C1-P2-C4-O5 50°; P2-C4-O5-C6 -179°; C4-O5-C6-N7 -1°; O5-C6-C8-C9 107°; C6-C8-C9-C10 -179°	1.12
5	C1-P2-C4-O5 -74°; P2-C4-O5-C6 174°; C4-O5-C6-N7 5°; O5-C6-C8-C9 41°; C6-C8-C9-C10 53°	1.27